## Computed bond strengths of CC(=O)NN1CCN=N1 (gas phase, 298.15 K, from a machine-learned potential, ±0.5 kcal/mol)

bond: radicals formed | bond dissociation enthalpy (kcal/mol)
N-N: CC([NH])=O + C1CN=N[N]1 | 66.9
C-N: acetyl radical, C[C]=O + [NH]N1CCN=N1 | 74.0
C-H: CC(=O)NN1C[CH]N=N1 + hydrogen atom, [H] | 84.0
N-H: CC(=O)[N]N1CCN=N1 + hydrogen atom, [H] | 85.6
C-C: methyl radical, [CH3] + O=[C]NN1CCN=N1 | 88.5
C-H: CC(=O)NN1[CH]CN=N1 + hydrogen atom, [H] | 93.9
C-H: [CH2]C(=O)NN1CCN=N1 + hydrogen atom, [H] | 98.7